Calculated electron affinities of radicals (isolated molecules, 298.15 K, ±0.02 eV):

radical	anion	electron affinity (eV)
COc1cnccc1[NH]	COc1cnccc1[NH-]	2.081
COc1cnccc1[N]C(C)=O	COc1cnccc1[N-]C(C)=O	2.916
[CH2]C(=O)Nc1ccncc1OC	[CH2-]C(=O)Nc1ccncc1OC	2.104
COc1cnccc1[O]	COc1cnccc1[O-]	2.790
[CH2]S(=O)(=O)c1ccncc1OC	[CH2-]S(=O)(=O)c1ccncc1OC	2.529
[CH2]S(=O)(=O)c1ccncc1-c1ccccc1	[CH2-]S(=O)(=O)c1ccncc1-c1ccccc1	2.698
[CH2]S(=O)(=O)c1ccncc1C#N	[CH2-]S(=O)(=O)c1ccncc1C#N	3.044
[CH2]S(=O)(=O)c1ccncc1C1CC1	[CH2-]S(=O)(=O)c1ccncc1C1CC1	2.691
[CH2]S(=O)(=O)c1ccncc1C=O	[CH2-]S(=O)(=O)c1ccncc1C=O	3.023
[CH2]S(=O)(=O)c1ccncc1CN	[CH2-]S(=O)(=O)c1ccncc1CN	2.821
CS(=O)(=O)c1ccncc1C[NH]	CS(=O)(=O)c1ccncc1C[NH-]	1.937
[CH2]S(=O)(=O)c1ccncc1CO	[CH2-]S(=O)(=O)c1ccncc1CO	2.982
CS(=O)(=O)c1ccncc1C[O]	CS(=O)(=O)c1ccncc1C[O-]	2.925
[CH2]S(=O)(=O)c1ccncc1Cl	[CH2-]S(=O)(=O)c1ccncc1Cl	2.840